Enthalpies of isomers of C7H7F3N2O4, calculated (isolated molecules, 298.15 K, ±0.7 kcal/mol)

isomer: ΔH relative to the lowest isomer listed (kcal/mol)
- O=C(O)OCCc1cnc(OC(F)(F)F)[nH]1: 0.0
- C[C@](O)(CC=O)c1nc(OC(F)(F)F)no1: 47.4
- COC(=O)N(N)c1ccc(OC(F)(F)F)o1: 48.7
- O/N=C\NCc1oc(O)cc1OC(F)(F)F: 71.7